# Torsional energies of C[C@@H](F)c1ccc(C#N)cc1, calculated (isolated molecules, the rest relaxed at each angle, atoms numbered as in the SMILES, hydrogens last, from a machine-learned potential, ±0.1 kcal/mol)

C1-C2-C4-C5 angle (degrees),relative energy (kcal/mol)
0,1.3
30,1.0
60,0.2
90,0.0
120,0.5
150,1.4
180,1.3
210,1.0
240,0.2
270,0.0
300,0.5
330,1.5